## Conformers (computed, gas phase, atoms numbered as in the SMILES, hydrogens last, machine-learned potential, ±0.1 kcal/mol)

### C(=C\c1cccc2ncncc12)/c1ccccc1

conformer,shape,ΔE (kcal/mol)
1,C1-C2-C3-C4 34°; C2-C1-C13-C14 15°,0.00
2,C1-C2-C3-C4 -140°; C2-C1-C13-C14 -163°,0.91

### C(=C\c1ccccc1)/CSc1nnno1

conformer,shape,ΔE (kcal/mol)
1,C1-C2-C3-C4 8°; C2-C1-C9-S10 -113°; C1-C9-S10-C11 76°; C9-S10-C11-N12 12°,0.00
2,C1-C2-C3-C4 5°; C2-C1-C9-S10 -111°; C1-C9-S10-C11 -75°; C9-S10-C11-N12 -1°,0.34
3,C1-C2-C3-C4 -169°; C2-C1-C9-S10 110°; C1-C9-S10-C11 168°; C9-S10-C11-N12 0°,0.88
4,C1-C2-C3-C4 -167°; C2-C1-C9-S10 -108°; C1-C9-S10-C11 -168°; C9-S10-C11-N12 -1°,0.89

### C(=C/c1ccccc1)/OCC1CCCCC1

conformer,shape,ΔE (kcal/mol)
1,C1-C2-C3-C4 -4°; C2-C1-O9-C10 -160°; C1-O9-C10-C11 74°; O9-C10-C11-C12 -180°; C10 on C11 equatorial,0.00
2,C1-C2-C3-C4 2°; C2-C1-O9-C10 -165°; C1-O9-C10-C11 76°; O9-C10-C11-C12 56°; C10 on C11 equatorial,0.08
3,C1-C2-C3-C4 179°; C2-C1-O9-C10 -176°; C1-O9-C10-C11 -176°; O9-C10-C11-C12 -62°; C10 on C11 equatorial,0.32
4,C1-C2-C3-C4 5°; C2-C1-O9-C10 171°; C1-O9-C10-C11 179°; O9-C10-C11-C12 -175°; C10 on C11 axial,1.82
5,C1-C2-C3-C4 -5°; C2-C1-O9-C10 -172°; C1-O9-C10-C11 -177°; O9-C10-C11-C12 -173°; C10 on C11 axial,1.88

### C(=C\c1ccccc1)/OCC1CCCCC1

conformer,shape,ΔE (kcal/mol)
1,C1-C2-C3-C4 158°; C2-C1-O9-C10 -2°; C1-O9-C10-C11 -179°; O9-C10-C11-C12 63°; C10 on C11 equatorial,0.00
2,C1-C2-C3-C4 166°; C2-C1-O9-C10 175°; C1-O9-C10-C11 178°; O9-C10-C11-C12 -61°; C10 on C11 equatorial,1.49
3,C1-C2-C3-C4 -175°; C2-C1-O9-C10 173°; C1-O9-C10-C11 -95°; O9-C10-C11-C12 -172°; C10 on C11 equatorial,1.91
4,C1-C2-C3-C4 154°; C2-C1-O9-C10 1°; C1-O9-C10-C11 -101°; O9-C10-C11-C12 67°; C10 on C11 equatorial,2.74
5,C1-C2-C3-C4 -154°; C2-C1-O9-C10 2°; C1-O9-C10-C11 179°; O9-C10-C11-C12 67°; C10 on C11 axial,2.96

### C(=C/c1ccccc1C[C@H]1CCCCSCC1)/c1cnsc1

conformer,shape,ΔE (kcal/mol)
1,C1-C2-C3-C4 -120°; C7-C8-C9-C10 -65°; C8-C9-C10-C11 172°; C2-C1-C18-C19 24°,0.00
2,C1-C2-C3-C4 -63°; C7-C8-C9-C10 100°; C8-C9-C10-C11 174°; C2-C1-C18-C19 -19°,0.29
3,C1-C2-C3-C4 -58°; C7-C8-C9-C10 -66°; C8-C9-C10-C11 173°; C2-C1-C18-C19 -23°,0.33
4,C1-C2-C3-C4 61°; C7-C8-C9-C10 72°; C8-C9-C10-C11 63°; C2-C1-C18-C19 20°,0.65
5,C1-C2-C3-C4 -120°; C7-C8-C9-C10 -73°; C8-C9-C10-C11 176°; C2-C1-C18-C19 23°,0.89

### C(=C/c1ccccn1)/c1ccccc1

conformer,shape,ΔE (kcal/mol)
1,C1-C2-C3-C4 35°; C2-C1-C9-C10 45°,0.00
2,C1-C2-C3-C4 -156°; C2-C1-C9-C10 -145°,1.75